**Computed geometry and vibrations of O[C@H]1COCCN[C@@H]1OC[C@H]1CC[C@H]2CCNCC[C@H]2C1, C16H30N2O3 (isolated molecules, Å, at the energy minimum)**

51
O[C@H]1COCCN[C@@H]1OC[C@H]1CC[C@H]2CCNCC[C@H]2C1
H 2.3839 -3.5678 3.4969
C -0.8334 -3.3083 3.9906
H 2.5416 0.5667 -3.8253
O -1.3185 -0.3923 1.7588
H -1.3295 -3.5077 4.9388
N 1.7794 1.0853 -4.2430
H -0.9152 3.2955 0.8008
H 2.0232 -3.1559 1.2398
H -3.0002 -1.1560 3.0880
C 1.3632 -3.7756 3.1803
C 0.5226 2.6310 -1.5105
C -1.6066 1.3663 0.1717
H 2.7452 2.9021 -4.1893
C -0.5315 2.2714 0.7736
H 1.0003 3.0098 -4.2139
H -0.3114 -0.3706 -0.0293
H 0.1232 3.6526 -1.5149
H -2.0436 -0.7219 -0.1428
H -2.5531 1.0535 -1.7524
H 2.5095 1.8582 -1.8427
H 1.2535 -4.8627 3.0886
H 0.6896 -0.6537 -4.3479
H 0.7164 -0.0087 -1.9040
H -2.5485 1.5488 0.6976
H 1.4902 2.9175 0.3873
O 0.5601 -3.2853 4.2324
H 1.0718 -1.2143 2.5552
H -1.3049 -2.4171 1.3948
H 0.3672 -3.7149 1.2502
C 0.7503 2.2421 -0.0492
H -0.2218 0.8040 -4.6869
N 0.5922 -1.7594 1.8482
C 1.8375 2.4641 -3.7716
C -0.8381 -1.6790 2.0624
C -1.3039 -1.9580 3.4809
H -0.3336 1.9743 1.8036
C -0.0394 0.3713 -2.5971
H -0.8795 -1.1865 4.1348
C -1.2913 -0.1048 0.3644
H -0.8535 2.2561 -3.0967
C -1.8183 1.7259 -1.3009
C -0.5522 1.7542 -2.1710
H -1.1075 -4.1056 3.2918
H -0.8677 -0.3432 -2.5757
H 2.3707 3.5882 -2.0147
C 0.5309 0.3743 -4.0188
H 1.1940 1.2420 -0.0095
C 1.8676 2.6468 -2.2505
H -2.2578 2.7273 -1.3260
O -2.7165 -1.9548 3.5426
C 1.0934 -3.1253 1.8109

Vibrational wavenumbers, cm⁻¹: 15, 21, 42, 76, 81, 111, 116, 128, 144, 201, 234, 243, 259, 263, 292, 302, 309, 325, 355, 361, 380, 389, 390, 420, 442, 446, 464, 500, 510, 537, 550, 582, 606, 632, 673, 742, 760, 781, 812, 827, 842, 851, 865, 884, 898, 927, 953, 964, 972, 977, 991, 997, 1024, 1027, 1036, 1053, 1059, 1078, 1092, 1095, 1108, 1116, 1119, 1136, 1144, 1148, 1154, 1160, 1184, 1190, 1203, 1210, 1221, 1246, 1251, 1260, 1268, 1282, 1288, 1289, 1293, 1304, 1307, 1327, 1335, 1340, 1354, 1360, 1363, 1369, 1373, 1375, 1379, 1383, 1391, 1396, 1401, 1404, 1410, 1413, 1421, 1423, 1443, 1453, 1476, 1482, 1487, 1490, 1494, 1496, 1498, 1501, 1504, 1510, 1516, 1518, 1531, 2976, 2987, 2988, 2995, 3001, 3003, 3005, 3014, 3014, 3016, 3018, 3021, 3022, 3030, 3033, 3040, 3053, 3055, 3060, 3063, 3075, 3077, 3078, 3088, 3102, 3108, 3108, 3514, 3516, 3809
Zero-point energy: 1222 kJ/mol
Entropy at 298.15 K (vibrations below 60 cm^-1 counted as 60): 598.4 J/(mol K)
Rotational constants (GHz): 0.576, 0.141, 0.129